# Proton affinities (computed, gas phase, 298.15 K, machine-learned potential, ±0.02 eV)

## C[Si](C)(C)C(O)Cc1ccc(Cl)cc1

ion formed,atom,proton affinity (eV)
C[Si](C)(C)C([OH2+])Cc1ccc(Cl)cc1,O,8.662

## C[Si](C)(C)CC(O)B(O)O

ion formed,atom,proton affinity (eV)
C[Si](C)(C)CC([OH2+])B(O)O,O,8.807